Calculated positions (Å), a relaxed molecule. Atoms in no particular order

Positions:
C1 1.014 -1.385 0.041
H2 0.112 -3.174 0.833
H3 1.458 -1.041 -2.089
H4 -1.017 -1.036 0.709
H5 0.251 -3.154 -0.927
C6 0.763 -2.891 0.007
H7 -0.123 -0.510 2.625
C8 -2.436 2.207 0.345
H9 -4.263 3.189 -0.548
H10 3.670 -0.626 -0.010
C11 1.908 -1.005 -1.100
C12 -0.318 -0.636 -0.029
H13 1.527 -1.156 0.978
H14 3.798 -0.438 -1.846
H15 2.598 -3.292 -0.449
C16 0.123 0.543 2.659
C17 -0.181 0.877 0.166
H18 0.635 1.222 -0.480
H19 -3.097 2.373 -2.877
C20 0.143 1.308 1.571
C21 -1.413 1.584 -0.294
C22 -3.339 2.653 -0.676
H23 0.396 2.358 1.677
H24 -2.533 2.330 1.409
H25 -0.768 -0.812 -1.009
O26 -1.619 1.611 -1.643
O27 1.948 -3.646 0.164
C28 -2.795 2.265 -1.852
H29 0.361 0.957 3.629
C30 3.195 -0.676 -0.982

Bonds of each atom but hydrogen, with their lengths:
C1: C6 1.527, C11 1.499, C12 1.530, H13 1.093
C6: C1 1.527, H2 1.089, H5 1.097, O27 1.414
C8: C21 1.358, C22 1.434, H24 1.075
C11: C1 1.499, H3 1.087, C30 1.334
C12: C1 1.530, H4 1.092, C17 1.532, H25 1.093
C16: H7 1.082, C20 1.330, H29 1.081
C17: C12 1.532, H18 1.096, C20 1.505, C21 1.493
C20: C16 1.330, C17 1.505, H23 1.085
C21: C8 1.358, C17 1.493, O26 1.365
C22: C8 1.434, H9 1.076, C28 1.353
O26: C21 1.365, C28 1.362
O27: C6 1.414, H15 0.961
C28: H19 1.074, C22 1.353, O26 1.362
C30: H10 1.083, C11 1.334, H14 1.080

Double bonds: C11=C30, C16=C20
Aromatic bonds: C8:C21, C8:C22, C21:O26, C22:C28, O26:C28

C1 [C@H]: H13, C6, C12 anticlockwise seen from C11
C17 [C@H]: H18, C20, C21 anticlockwise seen from C12

SMILES: C=C[C@H](CO)C[C@H](C=C)c1ccco1

Atoms in the order of the SMILES: C30, C11, C1, C6, O27, C12, C17, C20, C16, C21, C8, C22, C28, O26